Bond strengths of CSCC(=O)NCS(C)(=O)=O, computed (gas phase, 298.15 K, ±0.5 kcal/mol)

| bond | radicals formed | bond dissociation enthalpy (kcal/mol) |
| --- | --- | --- |
| N-H | CSCC(=O)[N]CS(C)(=O)=O + hydrogen atom ([H]) | 108.9 |
| C-H | [CH2]S(=O)(=O)CNC(=O)CSC + hydrogen atom ([H]) | 102.8 |
| C-N | CSCC([NH])=O + [CH2]S(C)(=O)=O | 100.4 |
| C-N | CSC[C]=O + CS(=O)(=O)C[NH] | 99.4 |
| C-H | [CH2]SCC(=O)NCS(C)(=O)=O + hydrogen atom ([H]) | 94.6 |
| C-H | CSCC(=O)N[CH]S(C)(=O)=O + hydrogen atom ([H]) | 93.4 |
| C-H | CS[CH]C(=O)NCS(C)(=O)=O + hydrogen atom ([H]) | 88.0 |
| C-C | [CH2]SC + CS(=O)(=O)CN[C]=O | 82.9 |
| C-S | methyl radical ([CH3]) + CS(=O)(=O)CNC(=O)C[S] | 74.8 |
| C-S | CSCC(=O)NC[S](=O)=O + methyl radical ([CH3]) | 70.5 |
| C-S | C[S] + [CH2]C(=O)NCS(C)(=O)=O | 70.2 |
| C-S | [CH2]NC(=O)CSC + C[S](=O)=O | 65.3 |